Reaction energies, calculated (isolated molecules, 298.15 K, ±4 kJ/mol)

reaction: reaction enthalpy (kJ/mol), Gibbs energy of reaction (kJ/mol)
- CN(C)C1(C#N)CCC(Cl)CCC2(N(C)C)CCC12 + Cl = CN(C)C1(C#N)CCCCCC2(N(C)C)CCC12 + ClCl: 125.3, 123.5
- CN(C)C12CCCCCC(C(N)=O)(N(C)C)C1CC2 = CN(C)C1(C#N)CCCCCC2(N(C)C)CCC12 + O: 48.6, 0.1
- CC1C(C)(N(C)C)CCCCCC1(C#N)N(C)C = CN(C)C1(C#N)CCCCCC2(N(C)C)CCC12 + [H][H]: 88.7, 55.7
- CCC1(N(C)C)CCCCCC(C#N)(N(C)C)C1 = CN(C)C1(C#N)CCCCCC2(N(C)C)CCC12 + [H][H]: 109.7, 78.0
- CN(C)C1(C)COOC1 + ON=CC(Cl)Cc1nnsn1 = CN(C)C1(C(Cl)(C=NO)Cc2nnsn2)COOC1 + C: 15.8, 33.0
- CN(C)C1(C(Cl)(CNO)Cc2nnsn2)COOC1 = CN(C)C1(C(Cl)(C=NO)Cc2nnsn2)COOC1 + [H][H]: 66.7, 30.2
- CN(C)C1(C(Cl)(C=NO)C(Cl)c2nnsn2)COOC1 + Cl = CN(C)C1(C(Cl)(C=NO)Cc2nnsn2)COOC1 + ClCl: 94.2, 91.4
- CN(C)C1(C(O)(C=NO)Cc2nnsn2)COOC1 + Cl = CN(C)C1(C(Cl)(C=NO)Cc2nnsn2)COOC1 + O: 5.7, 7.7